Bond lengths and angles, computed (gas phase, atoms numbered as in the SMILES, hydrogens last):

CC(C)(C)[C@@]1(C/C=N/[C@@H]2OCC[C@@](F)(CCO)S2)OCC[C@H]1Br

{"bond": "C1-C2", "length_angstrom": 1.531}
{"bond": "C2-C3", "length_angstrom": 1.532}
{"bond": "C2-C4", "length_angstrom": 1.536}
{"bond": "C2-C5", "length_angstrom": 1.558}
{"bond": "C5-C6", "length_angstrom": 1.540}
{"bond": "C6-C7", "length_angstrom": 1.497}
{"bond": "C7=N8", "length_angstrom": 1.269}
{"bond": "N8-C9", "length_angstrom": 1.445}
{"bond": "C9-O10", "length_angstrom": 1.387}
{"bond": "O10-C11", "length_angstrom": 1.428}
{"bond": "C11-C12", "length_angstrom": 1.515}
{"bond": "C12-C13", "length_angstrom": 1.518}
{"bond": "C13-F14", "length_angstrom": 1.399}
{"bond": "C13-C15", "length_angstrom": 1.524}
{"bond": "C15-C16", "length_angstrom": 1.515}
{"bond": "C16-O17", "length_angstrom": 1.424}
{"bond": "C13-S18", "length_angstrom": 1.811}
{"bond": "C5-O19", "length_angstrom": 1.444}
{"bond": "O19-C20", "length_angstrom": 1.420}
{"bond": "C20-C21", "length_angstrom": 1.514}
{"bond": "C21-C22", "length_angstrom": 1.517}
{"bond": "C22-Br23", "length_angstrom": 1.947}
{"bond": "C22-C5", "length_angstrom": 1.568}
{"bond": "S18-C9", "length_angstrom": 1.836}

{"angle": "C1-C2-C3", "value_degrees": 110.1}
{"angle": "C1-C2-C4", "value_degrees": 107.0}
{"angle": "C1-C2-C5", "value_degrees": 110.6}
{"angle": "C3-C2-C4", "value_degrees": 106.8}
{"angle": "C3-C2-C5", "value_degrees": 113.2}
{"angle": "C4-C2-C5", "value_degrees": 108.9}
{"angle": "C2-C5-C6", "value_degrees": 113.5}
{"angle": "C2-C5-O19", "value_degrees": 105.4}
{"angle": "C2-C5-C22", "value_degrees": 119.9}
{"angle": "C6-C5-O19", "value_degrees": 106.2}
{"angle": "C6-C5-C22", "value_degrees": 108.1}
{"angle": "O19-C5-C22", "value_degrees": 102.3}
{"angle": "C5-C6-C7", "value_degrees": 116.2}
{"angle": "C6-C7-N8", "value_degrees": 121.0}

CC(C)(C)[C@@]1(CCO)CC[C@@H]2CCC[C@@]2([N+](=O)[O-])S1

{"bond": "C1-C2", "length_angstrom": 1.534}
{"bond": "C2-C3", "length_angstrom": 1.533}
{"bond": "C2-C4", "length_angstrom": 1.535}
{"bond": "C2-C5", "length_angstrom": 1.577}
{"bond": "C5-C6", "length_angstrom": 1.542}
{"bond": "C6-C7", "length_angstrom": 1.529}
{"bond": "C7-O8", "length_angstrom": 1.419}
{"bond": "C5-C9", "length_angstrom": 1.543}
{"bond": "C9-C10", "length_angstrom": 1.533}
{"bond": "C10-C11", "length_angstrom": 1.516}
{"bond": "C11-C12", "length_angstrom": 1.535}
{"bond": "C12-C13", "length_angstrom": 1.552}
{"bond": "C13-C14", "length_angstrom": 1.543}
{"bond": "C14-C15", "length_angstrom": 1.530}
{"bond": "C15-N16", "length_angstrom": 1.546}
{"bond": "N16=O17", "length_angstrom": 1.222}
{"bond": "N16-O18", "length_angstrom": 1.221}
{"bond": "C15-S19", "length_angstrom": 1.787}
{"bond": "S19-C5", "length_angstrom": 1.859}
{"bond": "C15-C11", "length_angstrom": 1.526}

{"angle": "C1-C2-C3", "value_degrees": 107.9}
{"angle": "C1-C2-C4", "value_degrees": 106.7}
{"angle": "C1-C2-C5", "value_degrees": 111.8}
{"angle": "C3-C2-C4", "value_degrees": 107.6}
{"angle": "C3-C2-C5", "value_degrees": 110.0}
{"angle": "C4-C2-C5", "value_degrees": 112.7}
{"angle": "C2-C5-C6", "value_degrees": 113.3}
{"angle": "C2-C5-C9", "value_degrees": 110.3}
{"angle": "C2-C5-S19", "value_degrees": 105.6}
{"angle": "C6-C5-C9", "value_degrees": 107.7}
{"angle": "C6-C5-S19", "value_degrees": 110.2}
{"angle": "C9-C5-S19", "value_degrees": 109.6}
{"angle": "C5-C6-C7", "value_degrees": 119.7}
{"angle": "C6-C7-O8", "value_degrees": 110.6}

CC(C)(C)[C@@]1(CCO)CC[C@@H]2CCC[C@]2([N+](=O)[O-])S1

{"bond": "C1-C2", "length_angstrom": 1.535}
{"bond": "C2-C3", "length_angstrom": 1.529}
{"bond": "C2-C4", "length_angstrom": 1.531}
{"bond": "C2-C5", "length_angstrom": 1.571}
{"bond": "C5-C6", "length_angstrom": 1.544}
{"bond": "C6-C7", "length_angstrom": 1.521}
{"bond": "C7-O8", "length_angstrom": 1.421}
{"bond": "C5-C9", "length_angstrom": 1.540}
{"bond": "C9-C10", "length_angstrom": 1.524}
{"bond": "C10-C11", "length_angstrom": 1.519}
{"bond": "C11-C12", "length_angstrom": 1.542}
{"bond": "C12-C13", "length_angstrom": 1.526}
{"bond": "C13-C14", "length_angstrom": 1.525}
{"bond": "C14-C15", "length_angstrom": 1.538}
{"bond": "C15-N16", "length_angstrom": 1.559}
{"bond": "N16=O17", "length_angstrom": 1.221}
{"bond": "N16-O18", "length_angstrom": 1.218}
{"bond": "C15-S19", "length_angstrom": 1.798}
{"bond": "S19-C5", "length_angstrom": 1.852}
{"bond": "C15-C11", "length_angstrom": 1.545}

{"angle": "C1-C2-C3", "value_degrees": 108.0}
{"angle": "C1-C2-C4", "value_degrees": 108.2}
{"angle": "C1-C2-C5", "value_degrees": 110.3}
{"angle": "C3-C2-C4", "value_degrees": 107.3}
{"angle": "C3-C2-C5", "value_degrees": 111.6}
{"angle": "C4-C2-C5", "value_degrees": 111.2}
{"angle": "C2-C5-C6", "value_degrees": 109.6}
{"angle": "C2-C5-C9", "value_degrees": 111.2}
{"angle": "C2-C5-S19", "value_degrees": 110.8}
{"angle": "C6-C5-C9", "value_degrees": 110.9}
{"angle": "C6-C5-S19", "value_degrees": 102.6}
{"angle": "C9-C5-S19", "value_degrees": 111.4}
{"angle": "C5-C6-C7", "value_degrees": 117.8}
{"angle": "C6-C7-O8", "value_degrees": 110.5}